Bond dissociation enthalpies of FC(F)C1CN=NN1 (calculated, isolated molecules, 298.15 K, from a machine-learned potential, ±1.9 kJ/mol)

bond  radicals formed                         bond dissociation enthalpy (kJ/mol)
C-F   [F] (fluorine atom) + F[CH]C1CN=NN1     506
C-H   F[C](F)C1CN=NN1 + [H] (hydrogen atom)   428
N-H   FC(F)C1CN=N[N]1 + [H] (hydrogen atom)   395
C-H   FC(F)[C]1CN=NN1 + [H] (hydrogen atom)   385
C-C   F[CH]F + [CH]1CN=NN1                    359
C-H   FC(F)C1[CH]N=NN1 + [H] (hydrogen atom)  351